Isomers, calculated (isolated molecules, 298.15 K, machine-learned potential, ±0.2 kcal/mol):

C15H18N3O2PS

| isomer | enthalpy above the lowest of these (kcal/mol) |
| --- | --- |
| CP(C)c1ccc(C(=O)N[C@]2(O)CC[C@@H]3SC[C@@H]32)c(C#N)n1 | 0.0 |
| CP(C)c1ccc(C(=O)N[C@]2(O)CC[C@H]3SC[C@H]32)c(C#N)n1 | 0.3 |
| CP(C)c1ccc(C(=O)N[C@]2(O)CC[C@@H]3SC[C@H]32)c(C#N)n1 | 18.9 |
| CP(C)c1ccc(C(=O)N[C@]2(O)CC[C@H]3SC[C@@H]32)c(C#N)n1 | 19.0 |

C6H12O2

| isomer | enthalpy above the lowest of these (kcal/mol) |
| --- | --- |
| C[C@H]1CCC[C@H](O)O1 | 0.0 |
| C[C@H]1CCC[C@@H](O)O1 | 0.6 |

C9H12O2S

| isomer | enthalpy above the lowest of these (kcal/mol) |
| --- | --- |
| C[S@](=O)C[C@H](O)c1ccccc1 | 0.0 |
| C[S@](=O)C[C@@H](O)c1ccccc1 | 0.3 |

C4H7NO3

| isomer | enthalpy above the lowest of these (kcal/mol) |
| --- | --- |
| O=C(O)[C@H]1N[C@@H]1CO | 0.0 |
| O=C(O)[C@H]1N[C@H]1CO | 1.8 |